Electron affinities of radicals, computed (isolated molecules, 298.15 K, ±0.02 eV)

radical: anion; electron affinity (eV)
O[N]C1CCCCSC1: O[N-]C1CCCCSC1; 0.630
[O]NC1CCCCSC1: [O-]NC1CCCCSC1; 0.674
[O]NC1CCCCS1: [O-]NC1CCCCS1; 0.774